Conformers, computed (gas phase, atoms numbered as in the SMILES, hydrogens last, machine-learned potential, ±0.4 kJ/mol)

**OB(O)Oc1cccc2cnnnc12**

conformer	shape	energy above the lowest (kJ/mol)
1	H15-O1-B2-O3 -8°; O1-B2-O3-H16 176°; O1-B2-O4-C5 -27°; B2-O4-C5-C6 130°	0.00
2	H15-O1-B2-O3 177°; O1-B2-O3-H16 -3°; O1-B2-O4-C5 177°; B2-O4-C5-C6 51°	8.02
3	H15-O1-B2-O3 -14°; O1-B2-O3-H16 1°; O1-B2-O4-C5 -31°; B2-O4-C5-C6 134°	14.72

**C=C(c1cc2c(cc1Cl)CCCC2)S(N)(=O)=O**

conformer	shape	energy above the lowest (kJ/mol)
1	C1-C2-C3-C4 104°; C1-C2-S14-N15 121°; C2-S14-N15-H30 67°	0.00
2	C1-C2-C3-C4 109°; C1-C2-S14-N15 121°; C2-S14-N15-H30 -106°	3.40
3	C1-C2-C3-C4 109°; C1-C2-S14-N15 122°; C2-S14-N15-H30 -107°	3.45
4	C1-C2-C3-C4 105°; C1-C2-S14-N15 121°; C2-S14-N15-H30 -63°	9.92

**NCOc1nn[nH]n1**

conformer	shape	energy above the lowest (kJ/mol)
1	H9-N1-C2-O3 58°; N1-C2-O3-C4 70°; C2-O3-C4-N5 -1°	0.00
2	H9-N1-C2-O3 -67°; N1-C2-O3-C4 71°; C2-O3-C4-N5 178°	3.24
3	H9-N1-C2-O3 -61°; N1-C2-O3-C4 179°; C2-O3-C4-N5 0°	6.36
4	H9-N1-C2-O3 -61°; N1-C2-O3-C4 180°; C2-O3-C4-N5 -179°	7.04
5	H9-N1-C2-O3 126°; N1-C2-O3-C4 68°; C2-O3-C4-N5 4°	13.28

**COc1cnc(B(O)OC#CCOC(F)(F)F)nc1C**

conformer	shape	energy above the lowest (kJ/mol)
1	C1-O2-C3-C4 0°; N5-C6-B7-O8 0°; C6-B7-O8-H25 0°; C6-B7-O9-C10 -180°; C11-C12-O13-C14 180°; hydrogen bond O8-H···N5 2.26 Å	0.00
2	C1-O2-C3-C4 0°; N5-C6-B7-O8 0°; C6-B7-O8-H25 0°; C6-B7-O9-C10 179°; C11-C12-O13-C14 178°; hydrogen bond O8-H···N5 2.26 Å	0.11
3	C1-O2-C3-C4 0°; N5-C6-B7-O8 1°; C6-B7-O8-H25 0°; C6-B7-O9-C10 179°; C11-C12-O13-C14 -93°; hydrogen bond O8-H···N5 2.25 Å	1.31
4	C1-O2-C3-C4 0°; N5-C6-B7-O8 180°; C6-B7-O8-H25 0°; C6-B7-O9-C10 178°; C11-C12-O13-C14 92°; hydrogen bond O8-H···N18 2.26 Å	1.38
5	C1-O2-C3-C4 0°; N5-C6-B7-O8 1°; C6-B7-O8-H25 -1°; C6-B7-O9-C10 -180°; C11-C12-O13-C14 -91°; hydrogen bond O8-H···N5 2.25 Å	1.97

**C(=C\C1CCC1)/OCC1CCC1**

conformer	shape	energy above the lowest (kJ/mol)
1	C1-C2-C3-C4 127°; C2-C1-O7-C8 1°; C1-O7-C8-C9 178°; O7-C8-C9-C10 -53°	0.00
2	C1-C2-C3-C4 128°; C2-C1-O7-C8 -1°; C1-O7-C8-C9 -177°; O7-C8-C9-C10 69°	0.54
3	C1-C2-C3-C4 -124°; C2-C1-O7-C8 1°; C1-O7-C8-C9 -179°; O7-C8-C9-C10 -168°	2.07
4	C1-C2-C3-C4 -126°; C2-C1-O7-C8 0°; C1-O7-C8-C9 -178°; O7-C8-C9-C10 -50°	3.28
5	C1-C2-C3-C4 128°; C2-C1-O7-C8 176°; C1-O7-C8-C9 180°; O7-C8-C9-C10 -169°	10.75

**C[C@@H]1CO[C@@H](CN)C1**

conformer	shape	energy above the lowest (kJ/mol)
1	O4-C5-C6-N7 63°; C5-C6-N7-H18 179°	0.00
2	O4-C5-C6-N7 57°; C5-C6-N7-H18 -66°	2.15
3	O4-C5-C6-N7 -54°; C5-C6-N7-H18 52°	2.56
4	O4-C5-C6-N7 61°; C5-C6-N7-H18 -53°	3.23
5	O4-C5-C6-N7 -172°; C5-C6-N7-H18 -171°	6.18